**Conformers of CCS[C@]12CCCO[C@@H]1CC[C@H](NCc1cccc3sccc13)N2 (calculated, gas phase, atoms numbered as in the SMILES, hydrogens last, machine-learned potential, ±0.4 kJ/mol)**

conformer: shape | energy above the lowest (kJ/mol)
- 1: C1-C2-S3-C4 -174°; C2-S3-C4-C5 140°; C11-C12-N13-C14 97°; C12-N13-C14-C15 -73°; N13-C14-C15-C16 116°; S3 on C4 axial; N24 on C4 equatorial; C10 on C9 equatorial; S3 on C4 axial; C5 on C4 equatorial; O8 on C9 equatorial; N13 on C12 axial | 0.00
- 2: C1-C2-S3-C4 179°; C2-S3-C4-C5 -73°; C11-C12-N13-C14 69°; C12-N13-C14-C15 63°; N13-C14-C15-C16 -122° | 5.67
- 3: C1-C2-S3-C4 -63°; C2-S3-C4-C5 -45°; C11-C12-N13-C14 157°; C12-N13-C14-C15 172°; N13-C14-C15-C16 106° | 11.60
- 4: C1-C2-S3-C4 170°; C2-S3-C4-C5 -84°; C11-C12-N13-C14 159°; C12-N13-C14-C15 173°; N13-C14-C15-C16 -9° | 12.72
- 5: C1-C2-S3-C4 -152°; C2-S3-C4-C5 -62°; C11-C12-N13-C14 169°; C12-N13-C14-C15 -68°; N13-C14-C15-C16 -55° | 15.27